A molecule relaxed and distorted: calculated positions (Å); atoms in the order of the SMILES, hydrogens last

CC(C)C(O)(O)CCN

0.993 eV higher:
24
positions
C 0.787 1.209 1.878
C -0.243 0.130 1.470
C -0.152 -0.964 2.405
C 0.037 -0.275 0.013
O 1.323 -0.874 -0.107
O -0.954 -1.271 -0.225
C 0.034 0.876 -0.968
C 0.147 0.385 -2.435
N -0.955 -0.418 -2.921
H 1.751 0.910 1.826
H 0.555 2.202 1.317
H 0.649 1.460 2.977
H -1.274 0.553 1.556
H -0.341 -0.708 3.428
H 0.906 -1.401 2.509
H -0.798 -1.786 2.216
H 1.309 -1.735 0.252
H -1.051 -1.305 -1.184
H 0.752 1.547 -0.733
H -0.974 1.375 -0.831
H 0.279 1.334 -3.032
H 1.096 -0.105 -2.443
H -0.725 -0.926 -3.745
H -1.784 0.069 -2.991

Relaxed:
24
positions
C 0.753 1.239 1.907
C -0.219 0.151 1.471
C -0.148 -1.030 2.433
C 0.016 -0.309 0.024
O 1.317 -0.865 -0.129
O -0.955 -1.286 -0.244
C -0.055 0.843 -0.976
C 0.144 0.413 -2.422
N -0.952 -0.462 -2.867
H 1.782 0.900 1.780
H 0.625 2.164 1.348
H 0.602 1.472 2.961
H -1.237 0.548 1.491
H -0.437 -0.711 3.434
H 0.872 -1.413 2.499
H -0.809 -1.837 2.124
H 1.277 -1.741 0.262
H -1.058 -1.323 -1.212
H 0.724 1.564 -0.731
H -1.019 1.344 -0.858
H 0.250 1.302 -3.050
H 1.069 -0.156 -2.493
H -0.737 -0.875 -3.765
H -1.803 0.073 -2.986